Geometry and vibrations (computed, gas phase, Å, at the energy minimum)

Cc1ccc(CSSCCN)cc1, C10H15NS2

Vibrational wavenumbers, cm⁻¹: 17, 20, 44, 51, 68, 108, 141, 181, 188, 245, 263, 292, 334, 358, 377, 414, 468, 480, 522, 533, 647, 649, 680, 735, 757, 823, 833, 845, 852, 869, 892, 909, 961, 984, 1008, 1020, 1041, 1065, 1096, 1125, 1148, 1158, 1202, 1227, 1237, 1240, 1266, 1301, 1330, 1348, 1384, 1397, 1418, 1442, 1457, 1466, 1493, 1494, 1504, 1554, 1623, 1664, 1669, 3034, 3040, 3046, 3050, 3094, 3105, 3112, 3119, 3128, 3166, 3172, 3182, 3189, 3493, 3576
Zero-point energy: 6.350 eV
Entropy at 298.15 K (vibrations below 60 cm^-1 counted as 60): 513.0 J/(mol K)
Rotational constants (GHz): 0.889, 0.427, 0.351

28
Cc1ccc(CSSCCN)cc1
C -0.8240 -1.2516 1.4453
H 1.0197 2.4471 1.0723
H 1.1058 4.4155 -0.6136
C 1.0512 -2.1774 0.2197
C -1.4840 -0.9463 0.2607
S -1.3013 2.3260 1.0591
H 3.1257 -2.1881 -0.3389
C -0.8702 -1.2761 -0.9505
C 0.4301 -1.8600 1.4231
S -2.6092 1.5305 -0.2753
H 2.7847 -2.9970 1.1900
H 0.5185 0.8848 0.4087
C 0.5614 2.4974 -1.0425
N 0.4400 3.9368 -1.2070
C 0.3430 1.9590 0.3653
H -3.5041 -0.6245 -0.4172
H -1.3666 -1.0345 -1.8821
H 0.9314 -2.0836 2.3558
H -0.1462 2.0138 -1.7163
H -1.2824 -0.9968 2.3918
H 0.8374 -2.1267 -1.9175
H 2.3742 -3.7767 -0.3371
H -0.4787 4.2372 -0.9054
C 2.4086 -2.8204 0.1845
H 1.5594 2.1949 -1.3651
H -3.2195 -0.1993 1.2785
C -2.7807 -0.2026 0.2831
C 0.3756 -1.8817 -0.9693

Cc1ccc(CSSCCO)cc1, C10H14OS2

Vibrational wavenumbers, cm⁻¹: 24, 36, 45, 53, 73, 108, 138, 183, 190, 249, 292, 322, 357, 378, 388, 414, 466, 493, 523, 536, 649, 650, 678, 735, 758, 833, 840, 847, 852, 891, 947, 962, 984, 1010, 1040, 1041, 1065, 1102, 1125, 1158, 1192, 1202, 1216, 1228, 1242, 1267, 1306, 1327, 1348, 1384, 1418, 1424, 1443, 1451, 1466, 1497, 1502, 1513, 1554, 1622, 1663, 3026, 3040, 3053, 3054, 3097, 3107, 3120, 3126, 3129, 3167, 3172, 3183, 3189, 3795
Zero-point energy: 6.011 eV
Entropy at 298.15 K (vibrations below 60 cm^-1 counted as 60): 508.9 J/(mol K)
Rotational constants (GHz): 0.893, 0.421, 0.346

27
Cc1ccc(CSSCCO)cc1
H -3.3829 -0.0844 -1.9950
C -0.5151 0.0461 2.9833
C 0.0741 0.9674 1.9363
O -0.1852 0.4403 4.2993
C -2.5779 0.4070 -2.5385
C 1.0635 0.6421 -1.4615
H -2.7531 1.4809 -2.5134
C 0.2282 -1.5182 -0.8453
H 1.8673 1.3658 -1.4886
C -1.2392 0.0629 -1.9498
H -0.2480 0.6894 0.9343
C -1.0114 -1.1898 -1.3737
H -1.6017 0.0808 2.9157
H 2.9153 -1.9318 -0.4302
C 1.2810 -0.6022 -0.8777
H 0.3775 -2.4858 -0.3825
H -0.2217 1.9998 2.1333
C -0.1830 0.9697 -1.9885
H 0.7739 0.4975 4.3454
H 3.3650 -0.2219 -0.5307
H -1.8180 -1.9108 -1.3348
C 2.5855 -0.9133 -0.2178
H -0.3360 1.9459 -2.4302
H -2.6374 0.0850 -3.5789
H -0.1955 -0.9809 2.7850
S 1.8944 1.0330 1.9960
S 2.4803 -0.8743 1.6085

Cc1ccc(CSSCN(C)C)cc1, C11H17NS2

Vibrational wavenumbers, cm⁻¹: 13, 34, 36, 50, 66, 97, 131, 142, 175, 183, 232, 235, 249, 293, 352, 373, 378, 414, 428, 439, 470, 535, 542, 650, 674, 676, 735, 758, 834, 846, 848, 851, 890, 932, 960, 982, 1008, 1041, 1065, 1076, 1091, 1124, 1126, 1152, 1157, 1185, 1202, 1229, 1241, 1266, 1288, 1330, 1344, 1348, 1355, 1418, 1443, 1447, 1463, 1467, 1489, 1489, 1494, 1502, 1504, 1508, 1524, 1554, 1622, 1664, 2972, 2980, 3040, 3054, 3072, 3078, 3080, 3105, 3120, 3125, 3127, 3127, 3145, 3165, 3168, 3182, 3190
Zero-point energy: 7.095 eV
Entropy at 298.15 K (vibrations below 60 cm^-1 counted as 60): 540.6 J/(mol K)
Rotational constants (GHz): 0.651, 0.444, 0.305

31
Cc1ccc(CSSCN(C)C)cc1
H -0.2512 1.9179 -3.1196
C 0.4934 2.2922 1.3577
C 1.2067 1.1472 -1.0609
H -2.0104 -3.5563 -1.2398
C -2.0423 -3.3604 -0.1606
C -1.5222 -1.0056 -0.1594
C 1.6270 1.4746 1.3043
S -2.3014 1.1004 -2.1682
N -1.1299 -2.3094 0.2501
H 0.5316 -3.5434 0.4622
H 2.8481 0.2789 0.0137
C 2.4436 1.2231 2.5397
C -0.7920 2.1379 -2.2017
H -0.8267 -0.2646 0.2269
H -2.5320 -0.7846 0.1796
H 0.4317 -2.7680 -1.1293
H 1.8343 0.7744 3.3242
C 0.2531 -2.6265 -0.0551
H 0.8930 -1.8183 0.2950
H -1.1838 3.1547 -2.2612
H 2.8517 2.1538 2.9337
H 3.2740 0.5520 2.3304
C 0.0745 1.9525 -0.9999
H -1.1557 3.1474 0.2921
C 1.9719 0.9118 0.0799
H -3.0598 -3.0812 0.1065
H 0.2099 2.7467 2.2987
H 1.4840 0.6895 -2.0010
S -1.5641 -0.7828 -2.0279
H -1.7856 -4.2799 0.3634
C -0.2714 2.5259 0.2264

Cc1ccc(CSSCOc2ccccc2)cc1, C15H16OS2

Vibrational wavenumbers, cm⁻¹: 17, 22, 33, 43, 50, 75, 91, 108, 143, 171, 234, 248, 289, 300, 347, 363, 377, 415, 418, 469, 486, 519, 528, 533, 573, 623, 648, 679, 700, 702, 734, 760, 764, 792, 828, 832, 846, 853, 897, 901, 956, 966, 978, 985, 998, 1008, 1015, 1040, 1043, 1065, 1070, 1106, 1126, 1161, 1171, 1195, 1202, 1225, 1239, 1245, 1265, 1280, 1325, 1330, 1347, 1354, 1361, 1417, 1441, 1469, 1477, 1493, 1494, 1504, 1532, 1554, 1624, 1638, 1649, 1665, 3035, 3038, 3046, 3103, 3121, 3125, 3149, 3164, 3170, 3182, 3185, 3189, 3192, 3202, 3211, 3224
Zero-point energy: 7.424 eV
Entropy at 298.15 K (vibrations below 60 cm^-1 counted as 60): 567.7 J/(mol K)
Rotational constants (GHz): 0.421, 0.309, 0.211

34
Cc1ccc(CSSCOc2ccccc2)cc1
C -1.2093 -0.7880 -2.6357
H 1.6643 1.7248 0.0403
S 3.3549 0.2129 0.8457
H -1.6494 2.5381 -3.0619
C -1.1458 1.5968 -2.8938
H 2.7660 -1.5066 -2.6575
C -0.3602 -0.5223 3.4589
H 0.8119 2.4906 -2.7481
S 2.6607 -1.3045 -0.3076
C -2.7288 -1.3701 3.3260
H -2.4765 -2.3895 3.6178
C 0.6999 0.6243 1.6137
C -0.4716 0.4798 0.8800
C -1.8754 0.4101 -2.8495
C 2.9720 -0.6726 -1.9813
C 0.2291 1.5806 -2.7197
H -3.5548 -1.4154 2.6191
H 1.6533 0.2054 3.4923
H -2.9473 0.4228 -2.9810
C 0.1728 -0.8199 -2.4581
H 4.0147 -0.3829 -2.0561
O 2.2414 0.4767 -2.3276
C 0.8889 0.3717 -2.4989
C 1.8948 1.3012 1.0153
C -1.5792 -0.1611 1.4328
H -3.0763 -0.8509 4.2192
H -0.3082 -0.9125 4.4676
H 2.2668 2.0999 1.6611
H -2.4806 -0.2657 0.8421
C 0.7428 0.1136 2.9136
H -1.7628 -1.7156 -2.5955
C -1.5414 -0.6726 2.7245
H 0.6585 -1.7634 -2.2668
H -0.5253 0.8642 -0.1305

Cc1ccc(CSSCS)cc1, C9H12S3

Vibrational wavenumbers, cm⁻¹: 18, 37, 47, 65, 79, 143, 162, 171, 219, 247, 278, 295, 355, 378, 417, 472, 527, 534, 650, 672, 704, 736, 748, 755, 787, 836, 846, 853, 891, 962, 977, 984, 1009, 1041, 1066, 1124, 1155, 1158, 1202, 1223, 1228, 1241, 1265, 1328, 1348, 1419, 1443, 1451, 1469, 1495, 1503, 1554, 1622, 1663, 2699, 3040, 3057, 3086, 3106, 3123, 3128, 3161, 3167, 3170, 3183, 3191
Zero-point energy: 5.081 eV
Entropy at 298.15 K (vibrations below 60 cm^-1 counted as 60): 497.1 J/(mol K)
Rotational constants (GHz): 0.772, 0.524, 0.357

24
Cc1ccc(CSSCS)cc1
C 0.2333 0.7808 1.2644
H 1.3494 -2.4228 -1.0199
H 1.2457 0.1138 -1.0848
H -3.7782 -0.2998 -1.1941
H 1.1724 2.3298 2.4268
H 0.5239 -1.2343 1.9301
C -1.0473 -1.1121 0.4703
H -2.5340 -0.8251 -2.3208
C 2.2435 -0.2695 -1.2735
C -1.5179 1.0755 -0.3776
C -0.0487 -0.5820 1.2846
C -0.5213 1.6058 0.4271
H -3.0593 -1.9028 -1.0302
C -1.7901 -0.2962 -0.3781
S 2.1772 -1.9358 -1.9522
H -2.0931 1.7309 -1.0193
H 1.6332 0.6824 2.8883
S 3.2049 -0.3011 0.2725
H 2.7502 0.3505 -2.0087
S 2.8888 1.5564 1.0300
H -1.2505 -2.1752 0.4974
C 1.3795 1.3273 2.0499
H -0.3116 2.6678 0.3957
C -2.8502 -0.8642 -1.2781

ClCCSSCC1CC1, C6H11ClS2

Vibrational wavenumbers, cm⁻¹: 37, 46, 84, 93, 106, 189, 206, 240, 255, 331, 344, 407, 522, 710, 718, 758, 773, 784, 814, 842, 872, 942, 986, 1000, 1051, 1074, 1080, 1121, 1142, 1143, 1204, 1223, 1232, 1259, 1269, 1302, 1326, 1410, 1457, 1469, 1476, 1496, 1518, 3035, 3065, 3095, 3099, 3139, 3143, 3148, 3165, 3169, 3230, 3242
Zero-point energy: 4.392 eV
Entropy at 298.15 K (vibrations below 60 cm^-1 counted as 60): 448.0 J/(mol K)
Rotational constants (GHz): 1.291, 0.540, 0.444

20
ClCCSSCC1CC1
H 0.3033 1.4427 -0.0893
H 0.6536 2.5626 1.2357
H 1.9292 -0.0540 -1.1273
H -1.6957 3.3339 1.2573
C 0.1644 -1.3650 -0.7777
C -0.1175 1.9396 0.7806
C 1.3553 -2.1999 -1.1612
H -2.1176 2.1412 0.0114
H 1.5843 -2.2967 -2.2109
H 1.8859 -0.8423 0.5144
S -1.7876 -0.5663 1.0739
H -1.3844 -2.6062 0.0434
S -0.5304 0.7036 2.0442
H -0.0739 -2.2394 1.1681
C 1.5545 -0.8592 -0.5132
H 1.5584 -3.0791 -0.5673
C -1.3248 2.7667 0.4095
C -0.6872 -1.8286 0.3658
H -0.3765 -0.8962 -1.5888
Cl -0.8932 3.9425 -0.8686